**Reaction enthalpies from bond strengths, computed (gas phase, 298.15 K, bond dissociation enthalpies in kcal/mol, ±0.5 kcal/mol)**

CSCC(N)CN + OO → O + CSCC(N)(O)CN: ΔH -73.8 kcal/mol
  broken: H-C in CSCC(N)CN 90.6, O-O in OO 50.1
  formed: H-O in O 118.6, C-O in CSCC(N)(O)CN 95.9